Heats of reaction (calculated, isolated molecules, 298.15 K, ±0.7 kcal/mol):

| reaction | ΔH (kcal/mol) | Gibbs energy of reaction (kcal/mol) |
| --- | --- | --- |
| N#CC1(O)C=CC=CC1CC(=O)O -> O=C(O)CC1C=CC=CC1=O + C#N | 6.1 | -5.8 |
| O=C(O)CC1C=CC(O)CC1=O -> O=C(O)CC1C=CC=CC1=O + O | 3.3 | -8.0 |
| CC1C=CC=CC1=O + O=C=O -> O=C(O)CC1C=CC=CC1=O | 6.4 | 17.1 |
| COC1(O)C=CC=CC1CC(=O)O -> O=C(O)CC1C=CC=CC1=O + CO | 5.5 | -8.4 |
| COC=CCCl + O -> COCC(O)CCl | -8.5 | 2.7 |
| CCCl + COCCO -> COCC(O)CCl + C | -6.2 | -3.9 |
| C=C(O)COC + Cl -> COCC(O)CCl | -10.9 | -0.5 |
| COCC(O)(Cl)CCl + Cl -> COCC(O)CCl + ClCl | 32.1 | 31.4 |
| NCc1cnncc1[N+](=O)[O-] + O -> NCc1ccnnc1 + O[N+](=O)[O-] | 24.7 | 22.9 |
| NCc1cnnc([N+](=O)[O-])c1 + O -> NCc1ccnnc1 + O[N+](=O)[O-] | 26.0 | 24.7 |
| NC(Cl)c1ccnnc1 + Cl -> NCc1ccnnc1 + ClCl | 32.8 | 31.8 |
| CN + Cc1ccnnc1 -> NCc1ccnnc1 + C | -3.9 | -1.6 |
| CS(=O)(=O)c1cc(Br)c(Cl)c(C(=O)O)n1 + Cl -> CS(=O)(=O)c1cc(Br)cc(C(=O)O)n1 + ClCl | 20.9 | 20.2 |
| CS(=O)(=O)c1nc(C(=O)O)cc(Br)c1Cl + Cl -> CS(=O)(=O)c1cc(Br)cc(C(=O)O)n1 + ClCl | 21.7 | 20.9 |
| COC(=O)c1cc(Br)cc(S(C)(=O)=O)n1 + O -> CS(=O)(=O)c1cc(Br)cc(C(=O)O)n1 + CO | 3.3 | 2.3 |
| O=C(O)c1cc(Br)cc(S(=O)(=O)CCl)n1 + Cl -> CS(=O)(=O)c1cc(Br)cc(C(=O)O)n1 + ClCl | 22.7 | 21.8 |
| CS(=O)(=O)C(O)(O)CC(=O)O + N -> CS(=O)(=O)C(O)(O)CC(N)=O + O | -4.4 | -4.5 |
| CC(N)=O + CC(O)(O)S(C)(=O)=O -> CS(=O)(=O)C(O)(O)CC(N)=O + C | -6.5 | -1.8 |
| NC(=O)CC(O)(O)S(=O)(=O)CCl + Cl -> CS(=O)(=O)C(O)(O)CC(N)=O + ClCl | 21.9 | 21.6 |
| CCC(O)(O)S(C)(=O)=O + NC=O -> CS(=O)(=O)C(O)(O)CC(N)=O + C | -12.6 | -9.0 |